Computed reaction enthalpies from bond strengths (isolated molecules, 298.15 K, bond dissociation enthalpies in kJ/mol, machine-learned potential, ±1.7 kJ/mol):

O=NOCS + [H][H] (hydrogen) → CON=O (methyl nitrite) + S (hydrogen sulfide): ΔH -52.0 kJ/mol
  broken: C-S in O=NOCS 300.1, H-H in [H][H] (hydrogen) 435.4
  formed: C-H in CON=O (methyl nitrite) 407.0, S-H in S (hydrogen sulfide) 380.5